## Calculated geometry (isolated molecules, Å, at the energy minimum)

47
C12H25BN4O4S
H -0.57 -2.59 -0.25
H -0.32 -0.58 5.53
H -0.36 -0.81 3.04
H 1.03 2.05 -0.98
H 2.95 0.37 -2.98
N -0.84 0.04 4.93
C 0.50 -1.32 -1.64
H -1.96 1.24 6.25
C -1.22 -0.60 3.67
H 2.13 -2.51 -1.76
H 1.13 -1.58 -4.29
H -1.79 -1.53 3.81
N -0.72 -0.61 0.36
H 0.83 0.63 1.01
H 0.92 -1.90 0.38
S -1.12 1.91 1.01
H -3.93 0.44 4.30
C 0.47 1.12 -1.06
H 3.13 -3.05 -4.24
H -0.40 1.30 -1.71
O 1.62 2.28 -4.14
C -2.12 0.45 5.52
N -1.34 1.59 2.58
C -2.13 0.47 3.08
C 1.86 -1.47 -3.49
H 3.95 -1.90 -3.17
O -2.38 1.71 0.36
C -0.02 0.67 0.32
C 3.20 -2.00 -3.96
C 0.05 -1.70 -0.25
H -0.55 1.26 -5.00
O -0.43 3.15 0.94
H -0.39 -1.15 -2.26
N 1.34 -2.27 -2.36
H -0.56 1.87 3.16
C -2.95 0.91 4.31
C 1.91 0.03 -3.04
C 1.31 -0.03 -1.61
H -1.59 -0.49 -0.15
H -3.10 1.99 4.29
H 1.08 2.87 -4.66
H -2.75 0.12 2.27
H 3.55 -1.44 -4.83
B 1.11 1.02 -3.95
H 2.14 -0.20 -0.90
H -2.62 -0.38 6.03
O -0.08 0.61 -4.48

Structure: C[C@H]1N[C@H]2CN[C@H](S(=O)(=O)N[C@@H]3CCNC3)C[C@@H]2[C@@H]1B(O)O